Geometry, computed (gas phase, Å, at the energy minimum)

25
C8H13N3O
O 2.2078 1.2818 1.3336
H -1.0455 -0.0258 -1.8832
C -1.6707 0.3284 -1.0648
H -1.1103 -1.5523 0.8395
H 0.6930 2.4454 1.9282
C 0.6408 -1.5112 -0.3218
C 2.0010 -1.3877 -0.4675
C 1.1146 1.7733 1.1604
H -2.1161 1.2814 -1.3539
N 0.1906 -2.3767 -1.2783
H -2.4724 -0.3968 -0.9239
N 1.1938 -2.7882 -1.9984
C -0.8665 0.4885 0.2217
H -0.2031 2.4524 -0.3534
N 2.2907 -2.1920 -1.5120
H -2.6236 0.2977 1.4628
H 3.1814 -2.3865 -1.9325
H -1.2720 1.0635 2.2903
H 2.7312 -0.8034 0.0617
H -2.2000 1.9675 1.0863
C 0.2595 1.5115 -0.0444
C -0.2792 -0.8686 0.6592
C -1.7894 0.9874 1.3330
H 0.2455 -0.7418 1.6080
H 0.8985 1.1522 -0.8506

Structure: CC(C)(CC=O)Cc1c[nH]nn1